Computed enthalpies of isomers (isolated molecules, 298.15 K):

**C14H18N4OS (±0.3 kcal/mol)**

| isomer | ΔH relative to the lowest isomer listed (kcal/mol) |
| --- | --- |
| CN[C@@]1(CC(=O)[C@@H]2S[C@H]3CCC[C@H]32)Cc2ncnnc21 | 0.0 |
| CN[C@@]1(CC(=O)[C@@H]2S[C@@H]3CCC[C@@H]32)Cc2ncnnc21 | 2.1 |

**C16H29N (±0.3 kcal/mol)**

| isomer | ΔH relative to the lowest isomer listed (kcal/mol) |
| --- | --- |
| CC[C@@]1(NC2CCCCC2)CC[C@@H]2CC[C@H]2C1 | 2.1 |
| CC[C@@]1(NC2CCCCC2)CC[C@H]2CC[C@@H]2C1 | 4.3 |
| CC[C@@]1(NC2CCCCC2)CC[C@H]2CC[C@H]2C1 | 0.0 |
| CC[C@@]1(NC2CCCCC2)CC[C@@H]2CC[C@@H]2C1 | 0.1 |

**C11H15FO2 (±0.6 kcal/mol)**

| isomer | ΔH relative to the lowest isomer listed (kcal/mol) |
| --- | --- |
| CO[C@@](O)(CCF)c1ccc(C)cc1 | 0.0 |
| COc1ccc([C@@H](CO)CCF)cc1 | 11.6 |